Conformers, calculated (gas phase, atoms numbered as in the SMILES, hydrogens last, ±0.4 kJ/mol)

N#Cc1nc2c(B(O)OCO)cc(/C=N/O/C=N/O)cc2s1:

| conformer | shape | energy above the lowest (kJ/mol) |
| --- | --- | --- |
| 1 | C5-C6-B7-O8 133°; C6-B7-O8-H23 177°; C6-B7-O9-C10 1°; B7-O9-C10-O11 103°; O9-C10-O11-H26 -74°; hydrogen bond O11-H···N4 2.04 Å | 0.00 |
| 2 | C5-C6-B7-O8 166°; C6-B7-O8-H23 168°; C6-B7-O9-C10 169°; B7-O9-C10-O11 56°; O9-C10-O11-H26 69°; hydrogen bond O8-H···O11 2.03 Å | 12.46 |
| 3 | C5-C6-B7-O8 167°; C6-B7-O8-H23 -171°; C6-B7-O9-C10 -169°; B7-O9-C10-O11 -55°; O9-C10-O11-H26 -69°; hydrogen bond O8-H···O11 2.05 Å | 15.81 |
| 4 | C5-C6-B7-O8 -136°; C6-B7-O8-H23 -178°; C6-B7-O9-C10 4°; B7-O9-C10-O11 141°; O9-C10-O11-H26 -68° | 19.47 |
| 5 | C5-C6-B7-O8 -20°; C6-B7-O8-H23 9°; C6-B7-O9-C10 -40°; B7-O9-C10-O11 -88°; O9-C10-O11-H26 -59°; hydrogen bond O8-H···N4 2.04 Å | 21.53 |

N#Cc1nc2c(B(O)OCO)cc(/C=N/O/C=N\O)cc2s1:

| conformer | shape | energy above the lowest (kJ/mol) |
| --- | --- | --- |
| 1 | C5-C6-B7-O8 1°; C6-B7-O8-H23 0°; C6-B7-O9-C10 -176°; B7-O9-C10-O11 94°; O9-C10-O11-H26 65°; hydrogen bond O8-H···N4 2.00 Å | 0.00 |
| 2 | C5-C6-B7-O8 -1°; C6-B7-O8-H23 1°; C6-B7-O9-C10 -179°; B7-O9-C10-O11 -64°; O9-C10-O11-H26 73°; hydrogen bond O8-H···N4 1.99 Å; hydrogen bond O11-H···O8 2.22 Å | 3.48 |
| 3 | C5-C6-B7-O8 -139°; C6-B7-O8-H23 5°; C6-B7-O9-C10 177°; B7-O9-C10-O11 -93°; O9-C10-O11-H26 -67° | 29.58 |
| 4 | C5-C6-B7-O8 -115°; C6-B7-O8-H23 5°; C6-B7-O9-C10 6°; B7-O9-C10-O11 76°; O9-C10-O11-H26 67° | 32.26 |
| 5 | C5-C6-B7-O8 -14°; C6-B7-O8-H23 7°; C6-B7-O9-C10 -17°; B7-O9-C10-O11 -154°; O9-C10-O11-H26 56°; hydrogen bond O8-H···N4 1.96 Å | 33.14 |

N#Cc1nc2c(B(O)OCO)cc(/C=N\O/C=N/O)cc2s1:

| conformer | shape | energy above the lowest (kJ/mol) |
| --- | --- | --- |
| 1 | C5-C6-B7-O8 0°; C6-B7-O8-H23 1°; C6-B7-O9-C10 -180°; B7-O9-C10-O11 -64°; O9-C10-O11-H26 73°; hydrogen bond O8-H···N4 1.99 Å; hydrogen bond O11-H···O8 2.22 Å | 0.00 |
| 2 | C5-C6-B7-O8 -175°; C6-B7-O8-H23 169°; C6-B7-O9-C10 169°; B7-O9-C10-O11 55°; O9-C10-O11-H26 69°; hydrogen bond O8-H···O11 2.03 Å | 29.15 |
| 3 | C5-C6-B7-O8 -134°; C6-B7-O8-H23 -177°; C6-B7-O9-C10 11°; B7-O9-C10-O11 116°; O9-C10-O11-H26 66° | 29.80 |
| 4 | C5-C6-B7-O8 140°; C6-B7-O8-H23 -7°; C6-B7-O9-C10 173°; B7-O9-C10-O11 -84°; O9-C10-O11-H26 -60° | 36.07 |

N#Cc1nc2c(B(O)OCO)cc(/C=N\O/C=N\O)cc2s1:

| conformer | shape | energy above the lowest (kJ/mol) |
| --- | --- | --- |
| 1 | C5-C6-B7-O8 0°; C6-B7-O8-H23 -1°; C6-B7-O9-C10 178°; B7-O9-C10-O11 64°; O9-C10-O11-H26 -72°; hydrogen bond O8-H···N4 1.98 Å; hydrogen bond O11-H···O8 2.21 Å | 0.00 |
| 2 | C5-C6-B7-O8 0°; C6-B7-O8-H23 0°; C6-B7-O9-C10 174°; B7-O9-C10-O11 -93°; O9-C10-O11-H26 -61°; hydrogen bond O8-H···N4 2.01 Å | 7.02 |
| 3 | C5-C6-B7-O8 -28°; C6-B7-O8-H23 172°; C6-B7-O9-C10 164°; B7-O9-C10-O11 58°; O9-C10-O11-H26 68°; hydrogen bond O8-H···O11 2.07 Å | 29.74 |
| 4 | C5-C6-B7-O8 -162°; C6-B7-O8-H23 -169°; C6-B7-O9-C10 -169°; B7-O9-C10-O11 -55°; O9-C10-O11-H26 -70°; hydrogen bond O8-H···O11 2.04 Å | 39.73 |
| 5 | C5-C6-B7-O8 169°; C6-B7-O8-H23 168°; C6-B7-O9-C10 169°; B7-O9-C10-O11 55°; O9-C10-O11-H26 71°; hydrogen bond O8-H···O11 2.03 Å | 40.97 |

C=NCCl:

| conformer | shape | energy above the lowest (kJ/mol) |
| --- | --- | --- |
| 1 | C1-N2-C3-Cl4 -117° | 0.00 |
| 2 | C1-N2-C3-Cl4 180° | 8.71 |

8
C=NCCl conformer 1, 0.00 kJ/mol
C -0.7941 0.5593 0.9179
N -0.0338 -0.4294 0.6850
C 0.6803 -0.3814 -0.5657
Cl 0.1774 -1.7481 -1.5896
H -1.3480 0.5853 1.8484
H -0.9188 1.3923 0.2213
H 0.4953 0.5290 -1.1389
H 1.7415 -0.5070 -0.3784

8
C=NCCl conformer 2, 8.71 kJ/mol
C 1.2416 -0.3261 0.4394
N 0.5083 -0.1507 -0.5806
C -0.8597 0.2254 -0.3011
Cl -1.7728 0.4438 -1.8095
H 2.2768 -0.6086 0.2924
H 0.8874 -0.2088 1.4671
H -1.3744 -0.5481 0.2630
H -0.9072 1.1731 0.2292

CCN[C@]1(CO[C@H]2CC[C@H]3OCCNC[C@@H]3N2)CNCN[C@H]1F:

| conformer | shape | energy above the lowest (kJ/mol) |
| --- | --- | --- |
| 1 | C1-C2-N3-C4 174°; C2-N3-C4-C5 -49°; N3-C4-C5-O6 -57°; C4-C5-O6-C7 165°; C5-O6-C7-C8 160° | 0.00 |
| 2 | C1-C2-N3-C4 -177°; C2-N3-C4-C5 -172°; N3-C4-C5-O6 -70°; C4-C5-O6-C7 86°; C5-O6-C7-C8 140°; hydrogen bond N17-H···N3 2.14 Å | 2.77 |
| 3 | C1-C2-N3-C4 175°; C2-N3-C4-C5 60°; N3-C4-C5-O6 -79°; C4-C5-O6-C7 -117°; C5-O6-C7-C8 172° | 4.69 |
| 4 | C1-C2-N3-C4 -178°; C2-N3-C4-C5 -168°; N3-C4-C5-O6 48°; C4-C5-O6-C7 83°; C5-O6-C7-C8 139°; hydrogen bond N3-H···O6 2.22 Å | 9.77 |